**Geometry, computed (gas phase, Å, at the energy minimum)**

19
C5H9BO4
H 3.5042 0.6479 0.0469
O -2.3962 -1.5321 -2.3259
C 1.4787 1.3190 0.1094
B -1.7709 -1.4797 -1.1186
O 1.4714 1.7358 -1.0254
H 3.0061 1.3959 1.5843
H -1.0740 -2.4097 0.3971
C -1.3874 -0.0416 -0.5697
C -0.5081 -0.0023 0.6469
O -1.5157 -2.6219 -0.4376
H -0.4147 2.1499 0.6288
H -2.6015 -2.4357 -2.5763
H 2.4571 -0.2268 1.2068
C 0.1987 1.3083 0.9409
O -0.3180 -0.9651 1.3692
H 0.4246 1.3487 2.0035
H -0.9422 0.5822 -1.3487
H -2.3106 0.4855 -0.2991
C 2.6985 0.7417 0.7675

Structure: CC(=O)CC(=O)CB(O)O

22
C8H12O2
C -1.9156 1.6602 -0.3500
H -3.8910 0.9780 -1.1190
H 3.9131 -0.3370 1.1437
C -1.7535 0.3653 -1.0893
H 2.9636 0.8381 0.2511
O 1.1027 -0.6504 2.2796
C 3.0129 0.2777 1.1852
C 0.5515 -0.6011 -0.7896
C 1.8119 -0.6159 1.2992
H -3.3648 0.1635 0.4203
H -1.6869 0.4380 -2.1649
H 2.3747 -1.6733 -0.5052
C -0.9192 -0.7149 -0.4700
H -1.2369 -1.7107 -0.7993
C -3.0756 0.7077 -0.4666
H 3.0637 0.9486 2.0366
C 1.4795 -1.4506 0.0698
H -1.9451 2.5723 -0.9247
H -1.4357 1.7434 0.6148
H 0.9788 -2.3590 0.3967
H -1.0236 -0.7181 0.6193
O 0.9952 0.1382 -1.6378

Structure: CC(=O)CC(=O)CC1CC1

26
C12H11NO2
O 0.0873 -0.6530 -2.8937
C -1.7682 2.6755 -2.7321
C 1.6255 -1.2255 2.7615
H 1.3907 -2.5656 -0.3394
H 0.3529 1.3386 -0.4559
C 1.9525 -2.0014 1.6477
H 2.8357 -2.6227 1.6692
N 3.1411 -1.2790 4.8643
C -0.0534 1.2464 -1.4619
H -1.1981 0.2401 1.5922
H -2.7968 3.0179 -2.6902
C 2.4636 -1.2557 3.9252
C -0.8542 -1.1100 -0.7434
C -0.0032 -1.1643 0.4984
C -0.2318 -0.2250 -1.8093
H -0.9786 -2.0992 -1.1786
H -1.8331 -0.6987 -0.4934
H -1.6114 2.0328 -3.5995
C -0.3197 -0.3915 1.6156
H 0.2400 0.1764 3.6116
C -1.4167 1.9236 -1.4818
C 0.4863 -0.4196 2.7450
O -2.1737 1.8150 -0.5423
H -1.0955 3.5269 -2.8414
H 0.6202 1.6842 -2.1933
C 1.1387 -1.9661 0.5254

Structure: CC(=O)CC(=O)Cc1ccc(C#N)cc1

24
C7H14O2Si
C 0.0763 0.1713 -2.9745
C -0.5380 -1.9429 -0.8244
H -2.2924 0.8233 2.2722
H -1.3847 1.4230 3.6479
C -0.4699 1.0083 -0.1258
H 1.2264 1.5104 1.1259
H 2.6517 -1.2440 -1.4062
H 0.4152 -0.5988 -3.6686
H -0.1926 -2.7470 -1.4763
H -0.2900 2.4154 1.4803
H -1.7395 -0.3195 3.5358
H -1.6117 -1.8258 -0.9743
C -0.2117 0.3759 2.2142
O -1.5443 1.4705 -0.4709
Si 0.3581 -0.3561 -1.2127
C -1.4931 0.5741 2.9716
C 2.1686 -0.4813 -0.7934
H -0.3628 -2.2433 0.2087
H 2.2956 -0.7564 0.2542
O 0.4778 -0.6143 2.3317
C 0.1424 1.4548 1.2068
H 0.6138 1.0917 -3.2041
H 2.6892 0.4615 -0.9692
H -0.9845 0.3491 -3.1489

Structure: CC(=O)CC(=O)[Si](C)(C)C

25
C11H9F3O2
H 1.7234 -1.3802 4.3421
F -3.1432 1.4160 -3.5041
C 1.0800 0.6312 1.2060
C 0.2818 0.5900 -0.0543
H 0.4828 -0.2375 3.8669
C 1.0891 -1.5947 2.3293
C -0.6739 -0.5770 -1.9361
F -2.4644 -0.5652 -4.0100
O 1.0371 1.5955 1.9419
C -0.3172 1.7762 -0.4880
C 0.1019 -0.5858 -0.7813
H 2.7245 -0.2018 2.2220
H 2.3535 -1.0519 0.6938
C 1.9334 -0.5725 1.5734
C -1.2543 0.6086 -2.3635
C -1.0772 1.7897 -1.6437
O 0.6798 -2.5914 1.7791
F -1.3400 1.1561 -4.6456
H 0.5316 -1.5163 -0.4388
C -2.0558 0.6480 -3.6326
H -0.8291 -1.4878 -2.4940
H -1.5400 2.7042 -1.9853
C 0.8018 -1.2748 3.7680
H 0.0493 -1.9518 4.1585
H -0.1749 2.6733 0.0965

Structure: CC(=O)CC(=O)c1ccc(C(F)(F)F)cc1